Calculated geometry and vibrations of C=C[C@@H]1C[C@H](C=O)[C@@H]([N+](=O)[O-])[C@@]1(Cl)NC(=O)c1cc(O)ns1, C12H12ClN3O5S (gas phase, Å, at the energy minimum):

34
C12H12ClN3O5S
C 1.987 2.215 -1.463
C 2.256 1.223 -0.613
C 1.425 0.933 0.592
C 2.187 0.756 1.907
C 1.276 -0.105 2.800
C 2.003 -1.252 3.477
O 3.198 -1.304 3.600
C 0.120 -0.631 1.917
N -1.139 0.101 2.290
O -1.394 1.162 1.740
O -1.792 -0.406 3.184
C 0.600 -0.356 0.485
Cl 1.740 -1.761 0.170
N -0.365 -0.274 -0.543
C -1.418 -1.136 -0.655
O -1.691 -1.960 0.198
C -2.228 -0.993 -1.883
C -2.214 -0.041 -2.868
C -3.196 -0.366 -3.838
O -3.396 0.411 -4.917
N -3.899 -1.453 -3.637
S -3.419 -2.165 -2.232
H 2.601 2.390 -2.334
H 1.156 2.888 -1.295
H 3.101 0.568 -0.793
H 0.678 1.721 0.709
H 3.127 0.230 1.747
H 2.417 1.717 2.360
H 0.843 0.476 3.618
H 1.350 -2.042 3.888
H -0.123 -1.675 2.076
H -0.097 0.280 -1.342
H -1.590 0.837 -2.915
H -4.107 0.011 -5.429

Frequencies (harmonic, cm-1): 15, 26, 40, 47, 58, 72, 78, 89, 95, 123, 143, 159, 166, 207, 222, 254, 270, 288, 300, 325, 354, 372, 377, 387, 406, 449, 468, 495, 514, 528, 580, 595, 622, 634, 683, 689, 726, 742, 753, 766, 779, 836, 847, 861, 869, 904, 929, 956, 960, 985, 1007, 1023, 1031, 1035, 1065, 1106, 1114, 1147, 1175, 1183, 1212, 1243, 1261, 1269, 1287, 1298, 1311, 1319, 1333, 1344, 1358, 1370, 1404, 1414, 1463, 1470, 1508, 1508, 1542, 1599, 1616, 1688, 1742, 1788, 2942, 3049, 3069, 3082, 3136, 3141, 3170, 3171, 3230, 3239, 3592, 3804
Zero-point energy: 152.8 kcal/mol
Entropy at 298.15 K (vibrations below 60 cm^-1 counted as 60): 639.6 J/(mol K)
Rotational constants (GHz): 0.446, 0.147, 0.133